Computed bond lengths and angles of CS(=O)(=O)CCCCCC(N)=O (gas phase, atoms numbered as in the SMILES, hydrogens last):

bond,length (Å)
C1-S2,1.765
S2=O3,1.439
S2=O4,1.436
S2-C5,1.779
C5-C6,1.524
C6-C7,1.528
C7-C8,1.530
C8-C9,1.529
C9-C10,1.518
C10-N11,1.356
C10=O12,1.221

angle,value (degrees)
C1-S2-O3,107.5
C1-S2-O4,108.8
C1-S2-C5,102.8
O3-S2-O4,119.0
O3-S2-C5,108.6
O4-S2-C5,109.0
S2-C5-C6,110.6
C5-C6-C7,112.8
C6-C7-C8,115.6
C7-C8-C9,114.5
C8-C9-C10,112.5
C9-C10-N11,116.4
C9-C10-O12,121.5
N11-C10-O12,122.0